# Bond lengths and angles, calculated (gas phase, atoms numbered as in the SMILES, hydrogens last)

## NS(=O)(=O)[C@@H]1CCC[C@@H]2CCCC[C@H]21

bond: length (Å)
- N1-S2: 1.651
- S2=O3: 1.431
- S2=O4: 1.432
- S2-C5: 1.790
- C5-C6: 1.529
- C6-C7: 1.523
- C7-C8: 1.519
- C8-C9: 1.523
- C9-C10: 1.526
- C10-C11: 1.521
- C11-C12: 1.521
- C12-C13: 1.524
- C13-C14: 1.531
- C14-C5: 1.540
- C14-C9: 1.539
- N1-H15: 1.010
- N1-H16: 1.010
- C5-H17: 1.094
- C6-H18: 1.088
- C6-H19: 1.093
- C7-H20: 1.091
- C7-H21: 1.094
- C8-H22: 1.095
- C8-H23: 1.092
- C9-H24: 1.099
- C10-H25: 1.092
- C10-H26: 1.096
- C11-H27: 1.094
- C11-H28: 1.091
- C12-H29: 1.091
- C12-H30: 1.094
- C13-H31: 1.087
- C13-H32: 1.095
- C14-H33: 1.097

angle: value (degrees)
- N1-S2-O3: 105.6
- N1-S2-O4: 108.5
- N1-S2-C5: 103.3
- O3-S2-O4: 121.1
- O3-S2-C5: 109.6
- O4-S2-C5: 107.4
- S2-C5-C6: 109.8
- S2-C5-C14: 110.8
- C6-C5-C14: 111.4
- C5-C6-C7: 110.6
- C6-C7-C8: 110.6
- C7-C8-C9: 111.5
- C8-C9-C10: 110.6
- C8-C9-C14: 111.9

## NS(=O)(=O)[C@@H]1CCC[C@H]2CCCC[C@H]21

bond: length (Å)
- N1-S2: 1.651
- S2=O3: 1.431
- S2=O4: 1.431
- S2-C5: 1.787
- C5-C6: 1.530
- C6-C7: 1.524
- C7-C8: 1.522
- C8-C9: 1.526
- C9-C10: 1.530
- C10-C11: 1.526
- C11-C12: 1.525
- C12-C13: 1.524
- C13-C14: 1.532
- C14-C5: 1.542
- C14-C9: 1.542
- N1-H15: 1.010
- N1-H16: 1.010
- C5-H17: 1.092
- C6-H18: 1.089
- C6-H19: 1.093
- C7-H20: 1.093
- C7-H21: 1.091
- C8-H22: 1.092
- C8-H23: 1.094
- C9-H24: 1.096
- C10-H25: 1.093
- C10-H26: 1.093
- C11-H27: 1.091
- C11-H28: 1.094
- C12-H29: 1.093
- C12-H30: 1.091
- C13-H31: 1.094
- C13-H32: 1.087
- C14-H33: 1.094

angle: value (degrees)
- N1-S2-O3: 105.7
- N1-S2-O4: 108.4
- N1-S2-C5: 103.3
- O3-S2-O4: 121.2
- O3-S2-C5: 109.1
- O4-S2-C5: 107.7
- S2-C5-C6: 110.3
- S2-C5-C14: 110.4
- C6-C5-C14: 110.6
- C5-C6-C7: 110.7
- C6-C7-C8: 110.8
- C7-C8-C9: 112.1
- C8-C9-C10: 112.7
- C8-C9-C14: 111.6